Bond dissociation enthalpies (computed, isolated molecules, 298.15 K, from a machine-learned potential, ±2 kJ/mol)

NNC1(C(=O)c2nnsn2)CNCN(C(=O)OC2CCOCC2)C1:

{"bond": "C-N", "radicals_formed": "[NH]N + O=C([C]1CNCN(C(=O)OC2CCOCC2)C1)c1nnsn1", "bond_dissociation_enthalpy_kj_per_mol": 267.3}
{"bond": "N-N", "radicals_formed": "[NH2] + [NH]C1(C(=O)c2nnsn2)CNCN(C(=O)OC2CCOCC2)C1", "bond_dissociation_enthalpy_kj_per_mol": 284.7}
{"bond": "C-C", "radicals_formed": "NN[C]1CNCN(C(=O)OC2CCOCC2)C1 + O=[C]c1nnsn1", "bond_dissociation_enthalpy_kj_per_mol": 337.6}
{"bond": "N-H", "radicals_formed": "N[N]C1(C(=O)c2nnsn2)CNCN(C(=O)OC2CCOCC2)C1 + [H]", "bond_dissociation_enthalpy_kj_per_mol": 340.9}
{"bond": "N-H", "radicals_formed": "[NH]NC1(C(=O)c2nnsn2)CNCN(C(=O)OC2CCOCC2)C1 + [H]", "bond_dissociation_enthalpy_kj_per_mol": 355.2}
{"bond": "C-O", "radicals_formed": "NNC1(C(=O)c2nnsn2)CNCN(C([O])=O)C1 + [CH]1CCOCC1", "bond_dissociation_enthalpy_kj_per_mol": 381.1}
{"bond": "C-H", "radicals_formed": "NNC1(C(=O)c2nnsn2)[CH]NCN(C(=O)OC2CCOCC2)C1 + [H]", "bond_dissociation_enthalpy_kj_per_mol": 396.2}
{"bond": "C-H", "radicals_formed": "NNC1(C(=O)c2nnsn2)[CH]N(C(=O)OC2CCOCC2)CNC1 + [H]", "bond_dissociation_enthalpy_kj_per_mol": 396.5}
{"bond": "C-H", "radicals_formed": "NNC1(C(=O)c2nnsn2)CN[CH]N(C(=O)OC2CCOCC2)C1 + [H]", "bond_dissociation_enthalpy_kj_per_mol": 401.4}
{"bond": "C-H", "radicals_formed": "NNC1(C(=O)c2nnsn2)CNCN(C(=O)OC2C[CH]OCC2)C1 + [H]", "bond_dissociation_enthalpy_kj_per_mol": 403.2}
{"bond": "C-C", "radicals_formed": "NNC1([C]=O)CNCN(C(=O)OC2CCOCC2)C1 + [c]1nnsn1", "bond_dissociation_enthalpy_kj_per_mol": 403.5}
{"bond": "C-H", "radicals_formed": "NNC1(C(=O)c2nnsn2)CNCN(C(=O)O[C]2CCOCC2)C1 + [H]", "bond_dissociation_enthalpy_kj_per_mol": 417.5}
{"bond": "N-H", "radicals_formed": "NNC1(C(=O)c2nnsn2)C[N]CN(C(=O)OC2CCOCC2)C1 + [H]", "bond_dissociation_enthalpy_kj_per_mol": 418.1}
{"bond": "C-O", "radicals_formed": "NNC1(C(=O)c2nnsn2)CNCN([C]=O)C1 + [O]C1CCOCC1", "bond_dissociation_enthalpy_kj_per_mol": 423.1}
{"bond": "C-N", "radicals_formed": "NNC1(C(=O)c2nnsn2)C[N]CNC1 + O=[C]OC1CCOCC1", "bond_dissociation_enthalpy_kj_per_mol": 425.4}
{"bond": "C-H", "radicals_formed": "NNC1(C(=O)c2nnsn2)CNCN(C(=O)OC2[CH]COCC2)C1 + [H]", "bond_dissociation_enthalpy_kj_per_mol": 426.9}

NNC1(C=NO)CCC(S)C1:

{"bond": "C-N", "radicals_formed": "[NH]N + ON=C[C]1CCC(S)C1", "bond_dissociation_enthalpy_kj_per_mol": 219.1}
{"bond": "N-O", "radicals_formed": "[N]=CC1(NN)CCC(S)C1 + [OH]", "bond_dissociation_enthalpy_kj_per_mol": 255.9}
{"bond": "N-N", "radicals_formed": "[NH2] + [NH]C1(C=NO)CCC(S)C1", "bond_dissociation_enthalpy_kj_per_mol": 278.7}
{"bond": "C-S", "radicals_formed": "NNC1(C=NO)C[CH]CC1 + [SH]", "bond_dissociation_enthalpy_kj_per_mol": 301.3}
{"bond": "N-H", "radicals_formed": "N[N]C1(C=NO)CCC(S)C1 + [H]", "bond_dissociation_enthalpy_kj_per_mol": 339.9}
{"bond": "N-H", "radicals_formed": "[NH]NC1(C=NO)CCC(S)C1 + [H]", "bond_dissociation_enthalpy_kj_per_mol": 349.5}
{"bond": "O-H", "radicals_formed": "NNC1(C=N[O])CCC(S)C1 + [H]", "bond_dissociation_enthalpy_kj_per_mol": 359.6}
{"bond": "S-H", "radicals_formed": "NNC1(C=NO)CCC([S])C1 + [H]", "bond_dissociation_enthalpy_kj_per_mol": 365.4}
{"bond": "C-C", "radicals_formed": "NN[C]1CCC(S)C1 + [CH]=NO", "bond_dissociation_enthalpy_kj_per_mol": 377.2}
{"bond": "C-H", "radicals_formed": "NNC1(C=NO)CC[C](S)C1 + [H]", "bond_dissociation_enthalpy_kj_per_mol": 381.4}
{"bond": "C-H", "radicals_formed": "NNC1(C=NO)C[CH]C(S)C1 + [H]", "bond_dissociation_enthalpy_kj_per_mol": 405.9}
{"bond": "C-H", "radicals_formed": "NNC1(C=NO)[CH]C(S)CC1 + [H]", "bond_dissociation_enthalpy_kj_per_mol": 411.8}
{"bond": "C-H", "radicals_formed": "NNC1(C=NO)[CH]CC(S)C1 + [H]", "bond_dissociation_enthalpy_kj_per_mol": 414.8}
{"bond": "C-H", "radicals_formed": "NNC1([C]=NO)CCC(S)C1 + [H]", "bond_dissociation_enthalpy_kj_per_mol": 435.4}

NNC1(F)CC(N)CS1:

{"bond": "N-N", "radicals_formed": "[NH2] + [NH]C1(F)CC(N)CS1", "bond_dissociation_enthalpy_kj_per_mol": 272.3}
{"bond": "C-N", "radicals_formed": "[NH]N + NC1CS[C](F)C1", "bond_dissociation_enthalpy_kj_per_mol": 300.8}
{"bond": "N-H", "radicals_formed": "N[N]C1(F)CC(N)CS1 + [H]", "bond_dissociation_enthalpy_kj_per_mol": 341.2}
{"bond": "N-H", "radicals_formed": "[NH]NC1(F)CC(N)CS1 + [H]", "bond_dissociation_enthalpy_kj_per_mol": 358.7}
{"bond": "C-N", "radicals_formed": "NNC1(F)C[CH]CS1 + [NH2]", "bond_dissociation_enthalpy_kj_per_mol": 359.1}
{"bond": "C-H", "radicals_formed": "NNC1(F)CC(N)[CH]S1 + [H]", "bond_dissociation_enthalpy_kj_per_mol": 386.6}
{"bond": "C-H", "radicals_formed": "NNC1(F)C[C](N)CS1 + [H]", "bond_dissociation_enthalpy_kj_per_mol": 392.3}
{"bond": "C-H", "radicals_formed": "NNC1(F)[CH]C(N)CS1 + [H]", "bond_dissociation_enthalpy_kj_per_mol": 419.1}
{"bond": "N-H", "radicals_formed": "[NH]C1CSC(F)(NN)C1 + [H]", "bond_dissociation_enthalpy_kj_per_mol": 424.2}
{"bond": "C-F", "radicals_formed": "NN[C]1CC(N)CS1 + [F]", "bond_dissociation_enthalpy_kj_per_mol": 461.8}

NNC1(N)NCCO1:

{"bond": "N-N", "radicals_formed": "[NH2] + [NH]C1(N)NCCO1", "bond_dissociation_enthalpy_kj_per_mol": 282.3}
{"bond": "C-N", "radicals_formed": "[NH]N + N[C]1NCCO1", "bond_dissociation_enthalpy_kj_per_mol": 296.1}
{"bond": "N-H", "radicals_formed": "N[N]C1(N)NCCO1 + [H]", "bond_dissociation_enthalpy_kj_per_mol": 340.9}
{"bond": "N-H", "radicals_formed": "[NH]NC1(N)NCCO1 + [H]", "bond_dissociation_enthalpy_kj_per_mol": 350.9}
{"bond": "C-N", "radicals_formed": "NN[C]1NCCO1 + [NH2]", "bond_dissociation_enthalpy_kj_per_mol": 379.5}
{"bond": "C-H", "radicals_formed": "NNC1(N)N[CH]CO1 + [H]", "bond_dissociation_enthalpy_kj_per_mol": 394.2}
{"bond": "C-H", "radicals_formed": "NNC1(N)NC[CH]O1 + [H]", "bond_dissociation_enthalpy_kj_per_mol": 397.2}
{"bond": "N-H", "radicals_formed": "NNC1(N)[N]CCO1 + [H]", "bond_dissociation_enthalpy_kj_per_mol": 402.6}
{"bond": "N-H", "radicals_formed": "[NH]C1(NN)NCCO1 + [H]", "bond_dissociation_enthalpy_kj_per_mol": 432.9}

NNC1(NCCNCCO)CSCc2sc(N)nc21:

{"bond": "C-N", "radicals_formed": "[NH]N + Nc1nc2c(s1)CSC[C]2NCCNCCO", "bond_dissociation_enthalpy_kj_per_mol": 215.6}
{"bond": "N-N", "radicals_formed": "[NH2] + [NH]C1(NCCNCCO)CSCc2sc(N)nc21", "bond_dissociation_enthalpy_kj_per_mol": 284.2}
{"bond": "C-N", "radicals_formed": "NN[C]1CSCc2sc(N)nc21 + [NH]CCNCCO", "bond_dissociation_enthalpy_kj_per_mol": 301.3}
{"bond": "C-H", "radicals_formed": "NNC1(NCCNCCO)CS[CH]c2sc(N)nc21 + [H]", "bond_dissociation_enthalpy_kj_per_mol": 331.5}
{"bond": "C-C", "radicals_formed": "[CH2]NC1(NN)CSCc2sc(N)nc21 + [CH2]NCCO", "bond_dissociation_enthalpy_kj_per_mol": 331.6}
{"bond": "N-H", "radicals_formed": "N[N]C1(NCCNCCO)CSCc2sc(N)nc21 + [H]", "bond_dissociation_enthalpy_kj_per_mol": 341.3}
{"bond": "N-H", "radicals_formed": "[NH]NC1(NCCNCCO)CSCc2sc(N)nc21 + [H]", "bond_dissociation_enthalpy_kj_per_mol": 348.4}
{"bond": "C-C", "radicals_formed": "[CH2]NCCNC1(NN)CSCc2sc(N)nc21 + [CH2]O", "bond_dissociation_enthalpy_kj_per_mol": 349.4}
{"bond": "C-N", "radicals_formed": "[NH]C1(NN)CSCc2sc(N)nc21 + [CH2]CNCCO", "bond_dissociation_enthalpy_kj_per_mol": 367.9}
{"bond": "C-N", "radicals_formed": "[CH2]CNC1(NN)CSCc2sc(N)nc21 + [NH]CCO", "bond_dissociation_enthalpy_kj_per_mol": 368.5}
{"bond": "C-N", "radicals_formed": "[NH]CCNC1(NN)CSCc2sc(N)nc21 + [CH2]CO", "bond_dissociation_enthalpy_kj_per_mol": 372.3}
{"bond": "C-H", "radicals_formed": "NNC1(NCCN[CH]CO)CSCc2sc(N)nc21 + [H]", "bond_dissociation_enthalpy_kj_per_mol": 374.9}
{"bond": "N-H", "radicals_formed": "[NH]c1nc2c(s1)CSCC2(NN)NCCNCCO + [H]", "bond_dissociation_enthalpy_kj_per_mol": 375.3}
{"bond": "C-H", "radicals_formed": "NNC1(NC[CH]NCCO)CSCc2sc(N)nc21 + [H]", "bond_dissociation_enthalpy_kj_per_mol": 385.3}
{"bond": "C-H", "radicals_formed": "NNC1(NCCNC[CH]O)CSCc2sc(N)nc21 + [H]", "bond_dissociation_enthalpy_kj_per_mol": 395.3}
{"bond": "C-H", "radicals_formed": "NNC1(NCCNCCO)[CH]SCc2sc(N)nc21 + [H]", "bond_dissociation_enthalpy_kj_per_mol": 396.7}
{"bond": "C-H", "radicals_formed": "NNC1(N[CH]CNCCO)CSCc2sc(N)nc21 + [H]", "bond_dissociation_enthalpy_kj_per_mol": 397.0}
{"bond": "N-H", "radicals_formed": "NNC1([N]CCNCCO)CSCc2sc(N)nc21 + [H]", "bond_dissociation_enthalpy_kj_per_mol": 403.9}
{"bond": "N-H", "radicals_formed": "NNC1(NCC[N]CCO)CSCc2sc(N)nc21 + [H]", "bond_dissociation_enthalpy_kj_per_mol": 404.1}
{"bond": "C-O", "radicals_formed": "[CH2]CNCCNC1(NN)CSCc2sc(N)nc21 + [OH]", "bond_dissociation_enthalpy_kj_per_mol": 421.4}
{"bond": "C-N", "radicals_formed": "NNC1(NCCNCCO)CSCc2s[c]nc21 + [NH2]", "bond_dissociation_enthalpy_kj_per_mol": 450.7}
{"bond": "O-H", "radicals_formed": "NNC1(NCCNCC[O])CSCc2sc(N)nc21 + [H]", "bond_dissociation_enthalpy_kj_per_mol": 455.4}

NNC1(S)CC(CO)C1:

{"bond": "N-N", "radicals_formed": "[NH2] + [NH]C1(S)CC(CO)C1", "bond_dissociation_enthalpy_kj_per_mol": 275.1}
{"bond": "C-N", "radicals_formed": "[NH]N + OCC1C[C](S)C1", "bond_dissociation_enthalpy_kj_per_mol": 283.7}
{"bond": "C-S", "radicals_formed": "NN[C]1CC(CO)C1 + [SH]", "bond_dissociation_enthalpy_kj_per_mol": 305.5}
{"bond": "N-H", "radicals_formed": "N[N]C1(S)CC(CO)C1 + [H]", "bond_dissociation_enthalpy_kj_per_mol": 331.6}
{"bond": "N-H", "radicals_formed": "[NH]NC1(S)CC(CO)C1 + [H]", "bond_dissociation_enthalpy_kj_per_mol": 353.3}
{"bond": "S-H", "radicals_formed": "NNC1([S])CC(CO)C1 + [H]", "bond_dissociation_enthalpy_kj_per_mol": 363.4}
{"bond": "C-C", "radicals_formed": "NNC1(S)C[CH]C1 + [CH2]O", "bond_dissociation_enthalpy_kj_per_mol": 370.6}
{"bond": "C-H", "radicals_formed": "NNC1(S)CC([CH]O)C1 + [H]", "bond_dissociation_enthalpy_kj_per_mol": 384.5}
{"bond": "C-O", "radicals_formed": "[CH2]C1CC(S)(NN)C1 + [OH]", "bond_dissociation_enthalpy_kj_per_mol": 393.5}
{"bond": "C-H", "radicals_formed": "NNC1(S)C[C](CO)C1 + [H]", "bond_dissociation_enthalpy_kj_per_mol": 418.0}
{"bond": "C-H", "radicals_formed": "NNC1(S)[CH]C(CO)C1 + [H]", "bond_dissociation_enthalpy_kj_per_mol": 422.2}
{"bond": "O-H", "radicals_formed": "NNC1(S)CC(C[O])C1 + [H]", "bond_dissociation_enthalpy_kj_per_mol": 440.1}

NNC1(S)CCNCC1:

{"bond": "C-N", "radicals_formed": "[NH]N + S[C]1CCNCC1", "bond_dissociation_enthalpy_kj_per_mol": 268.0}
{"bond": "N-N", "radicals_formed": "[NH2] + [NH]C1(S)CCNCC1", "bond_dissociation_enthalpy_kj_per_mol": 269.1}
{"bond": "C-S", "radicals_formed": "NN[C]1CCNCC1 + [SH]", "bond_dissociation_enthalpy_kj_per_mol": 291.9}
{"bond": "N-H", "radicals_formed": "N[N]C1(S)CCNCC1 + [H]", "bond_dissociation_enthalpy_kj_per_mol": 331.4}
{"bond": "N-H", "radicals_formed": "[NH]NC1(S)CCNCC1 + [H]", "bond_dissociation_enthalpy_kj_per_mol": 342.6}
{"bond": "S-H", "radicals_formed": "NNC1([S])CCNCC1 + [H]", "bond_dissociation_enthalpy_kj_per_mol": 364.9}
{"bond": "C-H", "radicals_formed": "NNC1(S)C[CH]NCC1 + [H]", "bond_dissociation_enthalpy_kj_per_mol": 387.1}
{"bond": "N-H", "radicals_formed": "NNC1(S)CC[N]CC1 + [H]", "bond_dissociation_enthalpy_kj_per_mol": 395.4}
{"bond": "C-H", "radicals_formed": "NNC1(S)[CH]CNCC1 + [H]", "bond_dissociation_enthalpy_kj_per_mol": 411.3}